Conformers, calculated (isolated molecules, atoms numbered as in the SMILES, hydrogens last, ±0.004 eV)

**CC(C)(C)c1cccc(/C=C/C(F)F)c1**

conformer: shape | relative energy (eV)
1: C1-C2-C5-C6 1°; C8-C9-C10-C11 5°; C10-C11-C12-F13 -123° | 0.000
2: C1-C2-C5-C6 1°; C8-C9-C10-C11 -172°; C10-C11-C12-F13 121° | 0.003
3: C1-C2-C5-C6 179°; C8-C9-C10-C11 170°; C10-C11-C12-F13 -6° | 0.032
4: C1-C2-C5-C6 -180°; C8-C9-C10-C11 10°; C10-C11-C12-F13 6° | 0.035

**CC(C)(C)c1cccc(/C=C\C(F)F)c1**

1: C1-C2-C5-C6 4°; C8-C9-C10-C11 -141°; C10-C11-C12-F13 -101° | 0.000
2: C1-C2-C5-C6 178°; C8-C9-C10-C11 142°; C10-C11-C12-F13 101° | 0.009
3: C1-C2-C5-C6 -59°; C8-C9-C10-C11 -39°; C10-C11-C12-F13 100° | 0.021
4: C1-C2-C5-C6 -119°; C8-C9-C10-C11 39°; C10-C11-C12-F13 142° | 0.024